**Geometry, calculated (gas phase, Å, at the energy minimum)**

COCC[C@@H](N)c1cccs1, C8H13NOS:

Rotational constants (GHz): 1.312, 0.694, 0.549

24
COCC[C@@H](N)c1cccs1
C 0.35 -1.11 -0.89
C -2.06 2.32 -0.77
C -0.10 -0.92 2.87
C 1.25 -0.81 2.95
H 2.07 -2.10 -1.36
N 1.08 -2.22 -1.51
C 0.46 -1.03 0.61
H -1.91 2.43 0.30
H 0.63 0.08 -2.64
H 1.87 -0.71 3.83
C -0.56 -1.05 1.52
C 0.06 1.41 -1.05
H 0.83 -3.09 -1.06
H -0.71 -1.25 -1.11
H 1.86 0.33 -1.40
H -3.11 2.11 -0.97
S 1.98 -0.85 1.39
H -1.59 -1.14 1.23
H -0.75 -0.93 3.73
H 0.25 1.55 0.02
C 0.79 0.19 -1.57
H 0.41 2.30 -1.58
H -1.78 3.25 -1.27
O -1.32 1.23 -1.28

COCC[C@@H](N)c1ccncc1, C9H14N2O:

Rotational constants (GHz): 1.272, 0.689, 0.510

26
COCC[C@@H](N)c1ccncc1
H -1.21 0.01 2.45
C 2.31 -0.14 0.12
N 1.03 1.39 2.18
H -3.84 0.16 -1.29
C 0.67 0.70 -1.38
C 0.21 0.88 1.09
C 1.48 0.28 -2.43
H 0.14 -1.05 2.02
C -0.57 -0.32 1.62
C 1.08 0.49 -0.07
H 2.68 -0.32 1.12
C -1.44 -1.00 0.58
H -0.52 1.61 0.73
H 1.17 0.44 -3.45
H -0.82 -1.40 -0.23
H 1.49 2.25 1.90
H -2.55 -0.95 -1.80
C 3.05 -0.53 -0.99
H 4.00 -1.02 -0.86
C -3.15 -0.61 -0.95
H -1.99 -1.83 1.03
H -0.28 1.19 -1.59
O -2.34 -0.05 0.06
H 0.45 1.62 2.98
H -3.72 -1.46 -0.57
N 2.66 -0.33 -2.26

COc1ccc([C@@H](C)N)cc1, C9H13NO:

Rotational constants (GHz): 3.192, 0.543, 0.511

24
COc1ccc([C@@H](C)N)cc1
C 1.74 -1.01 1.19
H -4.02 0.81 -1.17
H 1.20 -2.98 0.49
H 2.76 0.68 1.70
C 0.94 0.30 -0.81
C 2.08 -2.34 0.53
C -0.63 -0.19 0.92
N 2.95 -0.19 1.23
H 1.95 0.26 -1.20
H 1.34 -1.22 2.19
C 0.66 -0.28 0.43
H -0.87 -0.63 1.88
H 2.44 -2.17 -0.48
H -4.12 2.34 -2.06
H 2.85 -2.86 1.10
H 3.67 -0.67 1.76
C -0.05 0.95 -1.53
C -1.35 1.03 -1.03
H -2.64 0.51 0.62
O -2.25 1.68 -1.81
H -3.59 2.34 -0.37
C -1.65 0.46 0.21
C -3.57 1.79 -1.31
H 0.16 1.40 -2.49

COc1ccc([C@@H](N)CBr)cc1, C9H12BrNO:

Rotational constants (GHz): 2.417, 0.220, 0.213

24
COc1ccc([C@@H](N)CBr)cc1
H -0.51 1.17 -1.93
C -0.25 0.88 -0.93
C 0.28 -1.90 -2.39
H -0.23 -1.83 1.09
N -1.95 -0.95 -2.36
H 0.62 -0.17 2.69
H 0.46 1.74 3.94
C 1.34 2.11 3.40
H -2.26 -1.65 -3.03
H 2.12 1.36 3.43
H 0.60 -1.07 -3.01
C -0.42 -0.45 -0.53
H -2.75 -0.69 -1.80
O 1.01 2.46 2.07
C -0.10 -0.80 0.77
H 1.69 3.02 3.87
C 0.23 1.82 -0.04
H -1.21 -2.38 -0.95
Br -0.19 -3.35 -3.61
C 0.39 0.14 1.68
C -0.90 -1.49 -1.52
C 0.55 1.46 1.27
H 0.36 2.86 -0.33
H 1.10 -2.28 -1.79

COc1ccc([C@@H](N)CC(F)F)cc1, C10H13F2NO:

Rotational constants (GHz): 1.158, 0.347, 0.310

27
COc1ccc([C@@H](N)CC(F)F)cc1
H 1.33 -1.49 -0.54
H -1.88 -2.37 1.42
H -2.84 -1.72 -1.98
C -0.06 1.50 1.45
C 0.93 -0.65 0.02
H -1.98 0.64 1.11
H 2.88 0.18 0.36
O 2.09 2.36 1.79
H -2.77 -0.13 -1.21
C 1.82 0.30 0.53
H 3.76 2.27 0.57
C -1.28 -0.49 -2.67
F -2.04 0.00 -3.69
C -2.17 -0.97 -1.56
H 3.92 3.10 2.13
C -0.92 0.55 0.94
C -0.44 -0.54 0.21
H -0.42 2.35 2.02
H -2.97 -2.69 0.25
H -0.57 0.29 -2.37
C -1.38 -1.55 -0.38
H -0.78 -2.39 -0.76
C 1.32 1.38 1.25
N -2.36 -1.97 0.62
H 3.86 1.32 2.08
C 3.49 2.24 1.62
F -0.55 -1.52 -3.19

COc1ccc([C@@H](N)CC2CCC2)cc1, C13H19NO:

Rotational constants (GHz): 0.898, 0.364, 0.292

34
COc1ccc([C@@H](N)CC2CCC2)cc1
H -1.49 1.52 -1.02
H -2.42 -1.07 0.66
H 0.01 3.33 -0.33
H 1.54 4.30 1.07
H 0.04 -2.55 -0.39
H 0.49 -1.11 1.61
C -1.48 -1.62 0.80
C 1.44 -0.15 -1.19
H 1.83 -1.13 -1.44
C 2.29 0.86 -0.80
H -0.90 -3.44 1.85
H 3.11 4.92 0.50
H -1.88 -0.63 -1.74
N -0.41 -1.70 -2.85
C -0.55 -0.81 1.75
H -2.63 -3.10 2.08
H -0.54 -1.86 3.76
C 0.43 2.36 -0.56
H -0.61 0.27 1.73
C -1.65 -2.65 1.94
C -0.95 -2.12 -0.53
H -1.05 -2.43 -3.14
H 1.74 4.80 -0.63
H -0.36 -1.03 -3.61
H -1.60 -2.93 -0.88
H -2.04 -1.01 3.34
C -0.88 -1.06 -1.62
H 3.36 0.70 -0.73
C 1.79 2.12 -0.48
C -0.43 1.33 -0.96
O 2.72 3.05 -0.10
C 0.05 0.07 -1.26
C -1.19 -1.56 2.94
C 2.24 4.34 0.23